Proton affinities (computed, gas phase, 298.15 K, machine-learned potential, ±1.9 kJ/mol)

**Sc1cc(Cl)[nH]n1**

ion formed	atom	proton affinity (kJ/mol)
Sc1cc(Cl)[nH][nH+]1	N	875.9
[SH2+]c1cc(Cl)[nH]n1	S	771.9

**O=C(O)CN1CC1O**

ion formed	atom	proton affinity (kJ/mol)
O=C(O)C[NH+]1CC1O	N	924.2
OC(=[OH+])CN1CC1O	O	836.6
O=C([OH2+])CN1CC1O	O	761.6

**CC(C)CPF**

ion formed	atom	proton affinity (kJ/mol)
CC(C)C[PH2+]F	P	863.3

**CC(C)CC(=O)C=CO**

ion formed	atom	proton affinity (kJ/mol)
CC(C)CC(=[OH+])C=CO	O	855.9